**Geometry, computed (gas phase, Å, at the energy minimum)**

C#C[C@H](N)C(=O)OCCl, C5H6ClNO2

Rotational constants (GHz): 2.853, 0.720, 0.629

15
C5H6ClNO2
Cl -3.5606 0.4635 -0.6346
O -0.4023 1.5781 -0.5574
H 2.2662 0.9311 -1.0686
H 1.3349 0.5469 -2.3375
O -1.2530 -0.2934 0.3750
H 2.5970 -1.5430 2.4774
C 0.8774 -0.4795 -0.6564
C 2.0982 -1.2451 1.5889
H 0.4537 -1.3548 -1.1542
C -0.3084 0.4162 -0.2861
C 1.5393 -0.9234 0.5727
C -2.4130 0.4216 0.7200
H -2.1762 1.4474 0.9759
H -2.8809 -0.1195 1.5308
N 1.8278 0.1539 -1.5458

FC(F)c1ccc(SCc2ccncc2)nc1, C12H10F2N2S

Rotational constants (GHz): 0.761, 0.218, 0.188

27
C12H10F2N2S
H -0.9208 -0.4168 -2.4647
C -0.2226 -2.1920 2.2508
C 1.0356 -2.2310 1.6424
C -1.5449 2.6886 -1.1743
F 2.4671 -2.1193 3.4957
H -0.3592 -2.5850 3.2484
C 1.1641 -1.7142 0.3682
H -2.6149 2.6578 -1.0176
C -1.2741 -1.6370 1.5579
F 1.9714 -4.0916 2.7191
H 2.1249 -1.7266 -0.1336
C -0.8319 3.8422 -0.8822
C 2.2157 -2.8053 2.3475
S -2.4110 -0.4684 -0.6006
N 0.4914 3.9581 -1.0345
C -0.8636 1.5749 -1.6593
H -1.3451 4.7186 -0.5080
H -2.4075 0.5169 -2.7039
H 3.1200 -2.7934 1.7410
H 2.2067 2.9896 -1.6137
C 1.1354 2.8858 -1.4969
C -1.0365 -1.1411 0.2648
C -1.5904 0.3097 -2.0129
C 0.5121 1.6847 -1.8193
H 1.0903 0.8453 -2.1778
N 0.1510 -1.1774 -0.3255
H -2.2631 -1.5732 1.9886

OC/C=C/C=C\C=C/CCO, C9H14O2

Rotational constants (GHz): 3.575, 0.299, 0.289

25
C9H14O2
H -0.2035 1.1366 -2.0730
H -4.0941 -2.7742 0.9070
H 3.4889 2.6524 0.2303
C -1.9542 -2.7065 0.6446
C -0.1355 -0.9329 0.6798
H -2.7329 -0.3551 1.3064
H -1.3616 -0.6605 -1.0894
C -3.2440 -2.2227 1.3029
H 0.7034 -0.5265 1.2302
H 1.5674 2.7882 -2.1803
H 1.7874 1.0352 0.3128
C -0.7621 -1.9997 1.2110
C -0.4873 -0.2891 -0.5723
O -3.5021 -0.8591 1.0264
H -2.0343 -2.5559 -0.4309
H 3.0461 4.1473 -0.5982
O 4.2734 2.9809 -1.6719
H -3.1998 -2.3989 2.3826
C 0.1745 0.7454 -1.1358
C 1.3629 1.3941 -0.6179
C 3.2050 3.0786 -0.7361
C 1.9652 2.4190 -1.2404
H -0.4008 -2.3679 2.1649
H 4.3957 2.0509 -1.8735
H -1.8578 -3.7797 0.8207